Geometry of O[C@H]1C=C[C@@H](c2cccs2)C=C1, C10H10OS, computed (gas phase, Å, at the energy minimum)

22
O[C@H]1C=C[C@@H](c2cccs2)C=C1 C10H10OS
H 0.646 -0.472 2.228
C -0.165 -0.552 1.514
C 3.243 0.860 -1.314
H -3.025 -0.791 -1.140
H 2.948 -1.280 -0.809
C 2.536 -0.282 -0.844
H 0.701 -1.919 0.141
H -1.627 -0.001 2.914
C -2.215 -0.744 -0.423
H 4.258 0.839 -1.680
C 0.221 -0.934 0.113
H 2.768 2.997 -1.535
C -2.591 -0.333 0.966
H -0.756 -1.269 -1.835
O -3.262 0.931 0.952
S 0.928 1.686 -0.621
H -2.636 1.577 0.611
C -0.965 -1.006 -0.806
H -3.344 -1.019 1.359
C 2.491 1.996 -1.250
C 1.265 0.007 -0.433
C -1.416 -0.293 1.893

Rotational constants (GHz): 1.915, 0.524, 0.486